Conformers (computed, gas phase, atoms numbered as in the SMILES, hydrogens last, ±0.1 kcal/mol):

CC(=O)N[C@H]1[C@H](N)C[C@@H]1OC(F)(F)F:

{"conformer": "1", "shape": "C1-C2-N4-C5 173°; C2-N4-C5-C6 55°; C5-C6-N7-H21 -54°; C8-C9-O10-C11 165°; C9-O10-C11-F12 175°; hydrogen bond N7-H···O3 2.28 Å", "delta_e_kcal_per_mol": 0.00}
{"conformer": "2", "shape": "C1-C2-N4-C5 179°; C2-N4-C5-C6 -56°; C5-C6-N7-H21 -69°; C8-C9-O10-C11 175°; C9-O10-C11-F12 -180°", "delta_e_kcal_per_mol": 0.64}
{"conformer": "3", "shape": "C1-C2-N4-C5 173°; C2-N4-C5-C6 59°; C5-C6-N7-H21 62°; C8-C9-O10-C11 84°; C9-O10-C11-F12 62°", "delta_e_kcal_per_mol": 0.84}
{"conformer": "4", "shape": "C1-C2-N4-C5 173°; C2-N4-C5-C6 61°; C5-C6-N7-H21 63°; C8-C9-O10-C11 -26°; C9-O10-C11-F12 -174°; hydrogen bond N7-H···O3 2.22 Å", "delta_e_kcal_per_mol": 3.30}
{"conformer": "5", "shape": "C1-C2-N4-C5 -174°; C2-N4-C5-C6 -57°; C5-C6-N7-H21 79°; C8-C9-O10-C11 -83°; C9-O10-C11-F12 -67°", "delta_e_kcal_per_mol": 3.69}

CC(=O)N[C@H]1[C@@H](N)C[C@H]1OC(F)(F)F:

{"conformer": "1", "shape": "C1-C2-N4-C5 172°; C2-N4-C5-C6 -173°; C5-C6-N7-H21 69°; C8-C9-O10-C11 -96°; C9-O10-C11-F12 -62°", "delta_e_kcal_per_mol": 0.00}
{"conformer": "2", "shape": "C1-C2-N4-C5 -177°; C2-N4-C5-C6 71°; C5-C6-N7-H21 45°; C8-C9-O10-C11 -97°; C9-O10-C11-F12 56°", "delta_e_kcal_per_mol": 0.58}
{"conformer": "3", "shape": "C1-C2-N4-C5 -175°; C2-N4-C5-C6 68°; C5-C6-N7-H21 -73°; C8-C9-O10-C11 -95°; C9-O10-C11-F12 56°", "delta_e_kcal_per_mol": 0.59}
{"conformer": "4", "shape": "C1-C2-N4-C5 170°; C2-N4-C5-C6 155°; C5-C6-N7-H21 -71°; C8-C9-O10-C11 -155°; C9-O10-C11-F12 65°", "delta_e_kcal_per_mol": 1.24}
{"conformer": "5", "shape": "C1-C2-N4-C5 -177°; C2-N4-C5-C6 -44°; C5-C6-N7-H21 73°; C8-C9-O10-C11 -165°; C9-O10-C11-F12 -53°; hydrogen bond N7-H···O3 2.12 Å", "delta_e_kcal_per_mol": 1.83}

CC(=O)N[C@@H]1[C@H](OC(F)(F)F)C[C@H]1N:

{"conformer": "1", "shape": "C1-C2-N4-C5 -178°; C2-N4-C5-C6 175°; C5-C6-O7-C8 170°; C6-O7-C8-F9 177°; C12-C13-N14-H24 -85°", "delta_e_kcal_per_mol": 0.00}
{"conformer": "2", "shape": "C1-C2-N4-C5 175°; C2-N4-C5-C6 173°; C5-C6-O7-C8 93°; C6-O7-C8-F9 -57°; C12-C13-N14-H24 171°", "delta_e_kcal_per_mol": 0.28}
{"conformer": "3", "shape": "C1-C2-N4-C5 179°; C2-N4-C5-C6 170°; C5-C6-O7-C8 112°; C6-O7-C8-F9 -179°; C12-C13-N14-H24 -82°; hydrogen bond N14-H···O3 2.23 Å", "delta_e_kcal_per_mol": 0.53}
{"conformer": "4", "shape": "C1-C2-N4-C5 176°; C2-N4-C5-C6 -115°; C5-C6-O7-C8 168°; C6-O7-C8-F9 -64°; C12-C13-N14-H24 44°", "delta_e_kcal_per_mol": 1.00}
{"conformer": "5", "shape": "C1-C2-N4-C5 175°; C2-N4-C5-C6 173°; C5-C6-O7-C8 94°; C6-O7-C8-F9 -176°; C12-C13-N14-H24 171°", "delta_e_kcal_per_mol": 2.12}

O=C(O)CCC(=O)/N=C/c1ccncc1:

{"conformer": "1", "shape": "O1-C2-O3-H16 1°; O1-C2-C4-C5 1°; C2-C4-C5-C6 -63°; C4-C5-C6-O7 -34°; C5-C6-N8-C9 -116°", "delta_e_kcal_per_mol": 0.00}
{"conformer": "2", "shape": "O1-C2-O3-H16 0°; O1-C2-C4-C5 9°; C2-C4-C5-C6 -59°; C4-C5-C6-O7 152°; C5-C6-N8-C9 128°", "delta_e_kcal_per_mol": 1.32}
{"conformer": "3", "shape": "O1-C2-O3-H16 1°; O1-C2-C4-C5 -161°; C2-C4-C5-C6 61°; C4-C5-C6-O7 10°; C5-C6-N8-C9 136°", "delta_e_kcal_per_mol": 2.35}
{"conformer": "4", "shape": "O1-C2-O3-H16 0°; O1-C2-C4-C5 0°; C2-C4-C5-C6 -180°; C4-C5-C6-O7 0°; C5-C6-N8-C9 180°", "delta_e_kcal_per_mol": 2.79}
{"conformer": "5", "shape": "O1-C2-O3-H16 -1°; O1-C2-C4-C5 144°; C2-C4-C5-C6 -68°; C4-C5-C6-O7 -145°; C5-C6-N8-C9 138°", "delta_e_kcal_per_mol": 2.99}